Computed reaction enthalpies from bond strengths (isolated molecules, 298.15 K, bond dissociation enthalpies in kJ/mol, ±1.9 kJ/mol)

CC1C(Cl)N1C#N + N → N#CN + CC1NC1Cl; broken C-N in CC1C(Cl)N1C#N 446.3, N-H in N 448.6; formed C-N in N#CN 489.3, N-H in CC1NC1Cl 405.3; ΔH 894.9 - 894.6 = 0.3 kJ/mol

CCCN=[N+]=[N-] + Br → [N-]=[N+]=NCBr + CC; broken C-C in CCCN=[N+]=[N-] 339.2, Br-H in Br 364.7; formed C-Br in [N-]=[N+]=NCBr 256.2, C-H in CC 422.8; ΔH 703.9 - 679.0 = 24.9 kJ/mol